Bond strengths (computed, gas phase, 298.15 K, ±0.5 kcal/mol)

**CC(=O)Nc1cnc(C(=O)O)nc1**

bond  radicals formed                    bond dissociation enthalpy (kcal/mol)
C-N   CC([NH])=O + O=C(O)c1nc[c]cn1      111.9
C-O   CC(=O)Nc1cnc([C]=O)nc1 + [OH]      110.8
O-H   CC(=O)Nc1cnc(C([O])=O)nc1 + [H]    110.3
C-H   CC(=O)Nc1[c]nc(C(=O)O)nc1 + [H]    105.7
C-C   CC(=O)Nc1cn[c]nc1 + O=[C]O         100.6
N-H   CC(=O)[N]c1cnc(C(=O)O)nc1 + [H]    99.8
C-H   [CH2]C(=O)Nc1cnc(C(=O)O)nc1 + [H]  98.1
C-C   [CH3] + O=[C]Nc1cnc(C(=O)O)nc1     90.1
C-N   C[C]=O + [NH]c1cnc(C(=O)O)nc1      84.9

**CC(=O)NC1CCN(C(F)(F)F)C(=O)C1**

bond  radicals formed                          bond dissociation enthalpy (kcal/mol)
C-F   CC(=O)NC1CCN([C](F)F)C(=O)C1 + [F]       124.5
N-H   CC(=O)[N]C1CCN(C(F)(F)F)C(=O)C1 + [H]    108.2
C-H   CC(=O)NC1[CH]CN(C(F)(F)F)C(=O)C1 + [H]   101.3
C-H   [CH2]C(=O)NC1CCN(C(F)(F)F)C(=O)C1 + [H]  98.4
C-N   CC(=O)NC1CC[N]C(=O)C1 + F[C](F)F         98.2
C-N   C[C]=O + [NH]C1CCN(C(F)(F)F)C(=O)C1      97.2
C-H   CC(=O)NC1[CH]C(=O)N(C(F)(F)F)CC1 + [H]   97.0
C-N   CC([NH])=O + O=C1C[CH]CCN1C(F)(F)F       96.3
C-H   CC(=O)N[C]1CCN(C(F)(F)F)C(=O)C1 + [H]    95.9
C-H   CC(=O)NC1C[CH]N(C(F)(F)F)C(=O)C1 + [H]   93.7
C-C   [CH3] + O=[C]NC1CCN(C(F)(F)F)C(=O)C1     89.2

**C#CC1CCN(S(C)(=O)=O)C1**

bond  radicals formed                   bond dissociation enthalpy (kcal/mol)
C-H   [C]#CC1CCN(S(C)(=O)=O)C1 + [H]    132.5
C-C   [C]#C + CS(=O)(=O)N1C[CH]CC1      122.5
C-H   C#CC1CCN(S([CH2])(=O)=O)C1 + [H]  103.2
C-H   C#CC1[CH]CN(S(C)(=O)=O)C1 + [H]   99.3
C-H   C#CC1[CH]N(S(C)(=O)=O)CC1 + [H]   93.8
C-H   C#CC1C[CH]N(S(C)(=O)=O)C1 + [H]   92.4
C-H   C#C[C]1CCN(S(C)(=O)=O)C1 + [H]    86.6
C-S   C#CC1CCN([S](=O)=O)C1 + [CH3]     72.7
N-S   C#CC1CC[N]C1 + C[S](=O)=O         68.8

**C=CCCCCC1CC1**

bond  radicals formed          bond dissociation enthalpy (kcal/mol)
C-H   [CH]=CCCCCC1CC1 + [H]    111.5
C-H   C=CCCCCC1[CH]C1 + [H]    108.9
C-H   C=[C]CCCCC1CC1 + [H]     107.7
C-H   C=CCCCC[C]1CC1 + [H]     106.1
C-C   [CH]=C + [CH2]CCCC1CC1   100.3
C-H   C=CC[CH]CCC1CC1 + [H]    99.1
C-H   C=CCC[CH]CC1CC1 + [H]    98.9
C-C   [CH2]CCCC=C + [CH]1CC1   98.3
C-H   C=CCCC[CH]C1CC1 + [H]    97.2
C-C   [CH2]CC=C + [CH2]CC1CC1  89.2
C-C   [CH2]CCC=C + [CH2]C1CC1  86.3
C-H   C=C[CH]CCCC1CC1 + [H]    85.3
C-C   [CH2]C=C + [CH2]CCC1CC1  74.5